## Computed tautomers (isolated molecules, 298.15 K, from a machine-learned potential, ±0.4 kcal/mol)

tautomer A: tautomer B, ΔH (A to B) (kcal/mol), ΔG (A to B) (kcal/mol)
O=C1CC(F)CN1Br: OC1=CC(F)CN1Br, 19.6, 19.5
O=C1CC(F)CN1C1CC1: OC1=CC(F)CN1C1CC1, 23.2, 23.6
O=C1CC(F)CN1Cl: OC1=CC(F)CN1Cl, 19.3, 19.6
O=C1CC(F)CN1[N+](=O)[O-]: O=[N+]([O-])N1CC(F)C=C1O, 12.4, 13.1
O=C1CC(O)CN1C(F)(F)F: OC1=CC(O)CN1C(F)(F)F, 20.0, 20.0
O=C1CC(O)CN1F: OC1=CC(O)CN1F, 14.1, 13.6
O=C1CC(O)CN1S: OC1=CC(O)CN1S, 19.9, 20.4
O=C1CC(O)CN1c1ccccc1: OC1=CC(O)CN1c1ccccc1, 25.5, 25.1
O=C1CC(S)CN1: OC1=CC(S)CN1, 24.2, 24.2
O=C1CC(S)CN1: OC1=NCC(S)C1, 11.0, 11.2
O=C1CC(S)CN1C1CC1: OC1=CC(S)CN1C1CC1, 24.3, 24.4
O=C1CC(S)CN1Cc1ccccc1: OC1=CC(S)CN1Cc1ccccc1, 26.4, 26.2
O=C1CC(S)CN1Cl: OC1=CC(S)CN1Cl, 20.1, 20.1